Vibrations (calculated, gas phase, harmonic)

**CC(=O)N[C@H]1O[C@@H]1CCO, C6H11NO3**

Frequencies (harmonic, cm-1): 40, 61, 86, 102, 130, 169, 235, 305, 343, 373, 407, 464, 498, 553, 625, 659, 674, 830, 849, 920, 930, 979, 1000, 1038, 1063, 1096, 1106, 1141, 1156, 1170, 1232, 1257, 1274, 1312, 1352, 1375, 1408, 1410, 1462, 1480, 1486, 1492, 1507, 1520, 1546, 1732, 3008, 3047, 3062, 3097, 3104, 3139, 3149, 3152, 3159, 3651, 3682
Zero-point energy: 110.2 kcal/mol
Entropy at 298.15 K (vibrations below 60 cm^-1 counted as 60): 431.6 J/(mol K)
Rotational constants (GHz): 2.010, 0.967, 0.708

**O[C@H](c1ccncc1)[C@@H]1CCN(C[C@H]2CCCCCS2)[C@H]1Cl, C17H25ClN2OS**

Frequencies (harmonic, cm-1): 26, 33, 42, 54, 56, 75, 100, 112, 129, 152, 174, 196, 217, 228, 236, 243, 252, 265, 302, 323, 345, 354, 386, 415, 444, 457, 472, 478, 511, 556, 571, 616, 665, 668, 677, 687, 709, 753, 780, 789, 811, 832, 840, 850, 873, 883, 890, 896, 910, 947, 963, 982, 988, 996, 1006, 1008, 1021, 1035, 1057, 1066, 1072, 1089, 1101, 1103, 1114, 1127, 1143, 1160, 1188, 1196, 1214, 1222, 1227, 1239, 1242, 1246, 1260, 1263, 1266, 1280, 1284, 1296, 1301, 1318, 1328, 1331, 1333, 1349, 1353, 1359, 1368, 1378, 1388, 1398, 1399, 1408, 1438, 1442, 1450, 1464, 1482, 1492, 1493, 1498, 1499, 1503, 1526, 1532, 1610, 1649, 2976, 2983, 3010, 3016, 3019, 3022, 3034, 3037, 3042, 3067, 3074, 3080, 3085, 3087, 3089, 3098, 3098, 3111, 3138, 3139, 3167, 3172, 3184, 3225, 3722
Zero-point energy: 253.7 kcal/mol
Entropy at 298.15 K (vibrations below 60 cm^-1 counted as 60): 631.2 J/(mol K)
Rotational constants (GHz): 0.430, 0.130, 0.116

**O[C@H](c1ccncc1)[C@@H]1CCN(C[C@H]2CCCCCS2)[C@@H]1Cl, C17H25ClN2OS**

Frequencies (harmonic, cm-1): 18, 22, 38, 40, 58, 79, 107, 115, 119, 153, 163, 181, 204, 214, 226, 234, 257, 262, 286, 291, 327, 338, 360, 380, 386, 419, 437, 467, 478, 536, 564, 583, 620, 648, 670, 677, 684, 729, 764, 776, 819, 835, 837, 839, 873, 895, 914, 922, 934, 945, 972, 985, 1002, 1005, 1009, 1012, 1040, 1045, 1071, 1076, 1089, 1092, 1107, 1110, 1114, 1130, 1140, 1168, 1183, 1201, 1210, 1215, 1226, 1232, 1241, 1244, 1250, 1266, 1272, 1279, 1279, 1296, 1299, 1315, 1328, 1332, 1338, 1344, 1357, 1366, 1378, 1386, 1394, 1399, 1403, 1411, 1430, 1447, 1452, 1460, 1482, 1485, 1497, 1500, 1501, 1505, 1532, 1534, 1611, 1650, 2965, 3005, 3013, 3019, 3021, 3023, 3038, 3039, 3043, 3054, 3056, 3059, 3065, 3069, 3075, 3077, 3086, 3096, 3121, 3169, 3173, 3176, 3201, 3210, 3841
Zero-point energy: 253.2 kcal/mol
Entropy at 298.15 K (vibrations below 60 cm^-1 counted as 60): 638.3 J/(mol K)
Rotational constants (GHz): 0.326, 0.181, 0.138